## Isomers of C5H6O2, computed (isolated molecules, 298.15 K, ±1.4 kJ/mol)

isomer: relative enthalpy (kJ/mol)
- CC(=O)OC1=CC1: 52.0
- C[C@H]1C=C1C(=O)O: 3.5
- COC(=O)C1=CC1: 54.4
- O=C(O)CC1=CC1: 0.0